Enthalpies of homolysis (computed, gas phase, 298.15 K, ±0.02 eV)

CC(=O)c1ccc(Cc2ccccc2)nn1:

bond,radicals formed,enthalpy of homolysis (eV)
C-C,[CH3] (methyl radical) + O=[C]c1ccc(Cc2ccccc2)nn1,3.884
C-C,C[C]=O (acetyl radical) + [c]1ccc(Cc2ccccc2)nn1,4.137
C-C,CC(=O)c1cc[c]nn1 + [CH2]c1ccccc1 (benzyl radical),3.909
C-C,[CH2]c1ccc(C(C)=O)nn1 + [c]1ccccc1 (phenyl radical),4.008
C-H,[CH2]C(=O)c1ccc(Cc2ccccc2)nn1 + [H] (hydrogen atom),4.144
C-H,CC(=O)c1[c]cc(Cc2ccccc2)nn1 + [H] (hydrogen atom),4.927
C-H,CC(=O)c1c[c]c(Cc2ccccc2)nn1 + [H] (hydrogen atom),4.836
C-H,CC(=O)c1ccc([CH]c2ccccc2)nn1 + [H] (hydrogen atom),3.651
C-H,CC(=O)c1ccc(Cc2[c]cccc2)nn1 + [H] (hydrogen atom),4.879
C-H,CC(=O)c1ccc(Cc2c[c]ccc2)nn1 + [H] (hydrogen atom),4.887
C-H,CC(=O)c1ccc(Cc2cc[c]cc2)nn1 + [H] (hydrogen atom),4.900

COCC1CCC=C1O:

bond,radicals formed,enthalpy of homolysis (eV)
C-O,[CH3] (methyl radical) + [O]CC1CCC=C1O,3.691
C-O,C[O] (methoxy radical) + [CH2]C1CCC=C1O,3.853
C-C,[CH2]OC + OC1=CCC[CH]1,3.264
C-O,COCC1[C]=CCC1 + [OH] (hydroxyl radical),5.044
C-H,[CH2]OCC1CCC=C1O + [H] (hydrogen atom),4.216
C-H,CO[CH]C1CCC=C1O + [H] (hydrogen atom),4.172
C-H,COC[C]1CCC=C1O + [H] (hydrogen atom),3.688
C-H,COCC1[CH]CC=C1O + [H] (hydrogen atom),4.233
C-H,COCC1C[CH]C=C1O + [H] (hydrogen atom),3.681
C-H,COCC1CC[C]=C1O + [H] (hydrogen atom),5.033
O-H,COCC1CCC=C1[O] + [H] (hydrogen atom),3.563

NC(C=O)C(=O)NCF:

bond,radicals formed,enthalpy of homolysis (eV)
C-N,[NH2] (amino radical) + O=C[CH]C(=O)NCF,3.461
C-C,N[CH]C(=O)NCF + [CH]=O (formyl radical),2.925
C-C,N[CH]C=O + O=[C]NCF,2.886
C-N,NC([C]=O)C=O + [NH]CF,4.358
C-N,[NH]C(=O)C(N)C=O + [CH2]F,4.596
C-F,[CH2]NC(=O)C(N)C=O + [F] (fluorine atom),4.701
N-H,[NH]C(C=O)C(=O)NCF + [H] (hydrogen atom),4.441
C-H,N[C](C=O)C(=O)NCF + [H] (hydrogen atom),3.111
C-H,NC([C]=O)C(=O)NCF + [H] (hydrogen atom),4.059
N-H,NC(C=O)C(=O)[N]CF + [H] (hydrogen atom),4.974
C-H,NC(C=O)C(=O)N[CH]F + [H] (hydrogen atom),4.281

COC(CC1CC1)(OC)C(=O)O:

bond,radicals formed,enthalpy of homolysis (eV)
C-O,[CH3] (methyl radical) + COC([O])(CC1CC1)C(=O)O,3.575
C-O,C[O] (methoxy radical) + CO[C](CC1CC1)C(=O)O,3.361
C-C,CO[C](OC)C(=O)O + [CH2]C1CC1,3.321
C-C,[CH2]C(OC)(OC)C(=O)O + [CH]1CC1,4.304
C-C,CO[C](CC1CC1)OC + O=[C]O,3.719
C-O,COC([C]=O)(CC1CC1)OC + [OH] (hydroxyl radical),4.681
C-H,[CH2]OC(CC1CC1)(OC)C(=O)O + [H] (hydrogen atom),4.233
C-H,COC([CH]C1CC1)(OC)C(=O)O + [H] (hydrogen atom),4.166
C-H,COC(C[C]1CC1)(OC)C(=O)O + [H] (hydrogen atom),4.656
C-H,COC(CC1[CH]C1)(OC)C(=O)O + [H] (hydrogen atom),4.725
O-H,COC(CC1CC1)(OC)C([O])=O + [H] (hydrogen atom),4.708

C=CC(=C)S:

bond,radicals formed,enthalpy of homolysis (eV)
C-C,[CH]=C (vinyl radical) + C=[C]S,4.738
C-S,C=[C]C=C + [SH] (sulfanyl radical),3.331
C-H,[CH]=CC(=C)S + [H] (hydrogen atom),4.810
C-H,C=[C]C(=C)S + [H] (hydrogen atom),4.473
C-H,[CH]=C(S)C=C + [H] (hydrogen atom),4.854
S-H,C=CC(=C)[S] + [H] (hydrogen atom),3.543

C#CC1CC(C(F)(F)F)CCCc2ncccc21:

bond,radicals formed,enthalpy of homolysis (eV)
C-C,[C]#C + FC(F)(F)C1C[CH]c2cccnc2CCC1,4.955
C-C,C#CC1C[CH]CCCc2ncccc21 + F[C](F)F,4.227
C-F,C#CC1CC([C](F)F)CCCc2ncccc21 + [F] (fluorine atom),5.546
C-H,[C]#CC1CC(C(F)(F)F)CCCc2ncccc21 + [H] (hydrogen atom),5.785
C-H,C#C[C]1CC(C(F)(F)F)CCCc2ncccc21 + [H] (hydrogen atom),3.666
C-H,C#CC1[CH]C(C(F)(F)F)CCCc2ncccc21 + [H] (hydrogen atom),4.371
C-H,C#CC1C[C](C(F)(F)F)CCCc2ncccc21 + [H] (hydrogen atom),4.190
C-H,C#CC1CC(C(F)(F)F)[CH]CCc2ncccc21 + [H] (hydrogen atom),4.203
C-H,C#CC1CC(C(F)(F)F)C[CH]Cc2ncccc21 + [H] (hydrogen atom),4.282
C-H,C#CC1CC(C(F)(F)F)CC[CH]c2ncccc21 + [H] (hydrogen atom),4.113
C-H,C#CC1CC(C(F)(F)F)CCCc2n[c]ccc21 + [H] (hydrogen atom),4.656
C-H,C#CC1CC(C(F)(F)F)CCCc2nc[c]cc21 + [H] (hydrogen atom),4.919
C-H,C#CC1CC(C(F)(F)F)CCCc2ncc[c]c21 + [H] (hydrogen atom),4.888

CS(=O)(=O)c1ccc2cc(N)oc2c1:

bond,radicals formed,enthalpy of homolysis (eV)
C-S,[CH3] (methyl radical) + Nc1cc2ccc([S](=O)=O)cc2o1,3.098
C-S,C[S](=O)=O + Nc1cc2cc[c]cc2o1,3.690
C-N,CS(=O)(=O)c1ccc2c[c]oc2c1 + [NH2] (amino radical),4.961
C-H,[CH2]S(=O)(=O)c1ccc2cc(N)oc2c1 + [H] (hydrogen atom),4.505
C-H,CS(=O)(=O)c1[c]cc2cc(N)oc2c1 + [H] (hydrogen atom),4.974
C-H,CS(=O)(=O)c1c[c]c2cc(N)oc2c1 + [H] (hydrogen atom),4.940
C-H,CS(=O)(=O)c1ccc2[c]c(N)oc2c1 + [H] (hydrogen atom),5.262
N-H,CS(=O)(=O)c1ccc2cc([NH])oc2c1 + [H] (hydrogen atom),3.571
C-H,CS(=O)(=O)c1[c]c2oc(N)cc2cc1 + [H] (hydrogen atom),5.063